One bond to hydrogen stretched or pressed: calculated positions (Å) and forces (kJ/mol/Å, ±0.9); atoms in the order of the SMILES, hydrogens last

| molecule | bond | relaxed length (Å) | length (Å) | force on H, away from its neighbour (kJ/mol/Å) | energy above the relaxed shape (kJ/mol) |
| --- | --- | --- | --- | --- | --- |
| CC(C)C/N=C\c1ccc(Cl)cc1 | C9–H25 | 1.080 | 1.296 | -409.1 | 54.0 |
| C=C/C=C(\CCl)C(=O)SC | C10–H19 | 1.085 | 1.409 | -439.9 | 96.7 |
| C=CN[C@H](C=C)[S@](C)=O | C8–H20 | 1.087 | 1.413 | -443.1 | 97.4 |
| C[S@](=O)CCC(=O)O | C5–H15 | 1.089 | 1.415 | -435.6 | 96.3 |
| CC#CCO/C=C\OC(C)=O | C6–H17 | 1.079 | 0.950 | 647.3 | 36.8 |
| C=C[C@H](S/C=C/COC)c1ccncc1 | C6–H21 | 1.084 | 0.997 | 370.8 | 14.8 |
| OCC1CC1 | C5–H13 | 1.078 | 0.992 | 382.1 | 15.2 |
| Sc1cccc2ccccc12 | C5–H15 | 1.081 | 0.994 | 377.1 | 15.1 |

# CC(C)C/N=C\c1ccc(Cl)cc1

C1: at (1.764, -0.065, 2.450); force (-0.9, 2.5, -0.8)
C2: at (0.757, 1.069, 2.329); force (-0.3, 1.2, -1.3)
C3: at (-0.344, 0.938, 3.372); force (0.4, 1.2, 0.9)
C4: at (0.143, 1.096, 0.934); force (-1.0, -1.5, 0.7)
N5: at (1.168, 1.359, -0.061); force (0.0, -0.8, -2.3)
C6: at (1.119, 0.834, -1.220); force (-0.3, -0.8, 2.6)
C7: at (0.098, -0.056, -1.824); force (-7.2, 0.9, 0.4)
C8: at (0.539, -1.071, -2.676); force (14.3, -15.2, -11.7)
C9: at (-0.356, -1.943, -3.281); force (122.9, -268.2, -218.9)
C10: at (-1.715, -1.773, -3.055); force (-0.3, -20.5, -16.1)
Cl11: at (-2.844, -2.842, -3.812); force (-1.3, 1.4, 1.4)
C12: at (-2.184, -0.749, -2.242); force (4.6, 1.6, 1.8)
C13: at (-1.275, 0.101, -1.626); force (-1.2, 1.7, 1.2)
H14: at (2.216, -0.082, 3.441); force (0.8, -0.3, 1.1)
H15: at (2.558, 0.039, 1.712); force (0.7, -0.3, -0.7)
H16: at (1.271, -1.026, 2.289); force (-0.3, -2.0, 0.1)
H17: at (1.280, 2.019, 2.472); force (-0.9, -0.9, 0.2)
H18: at (0.069, 0.942, 4.380); force (0.3, -0.1, -0.5)
H19: at (-0.887, -0.001, 3.240); force (-0.5, -0.9, 0.0)
H20: at (-1.063, 1.754, 3.297); force (0.1, 0.3, 0.5)
H21: at (-0.593, 1.904, 0.885); force (0.4, -0.7, 0.2)
H22: at (-0.386, 0.151, 0.758); force (0.6, 1.6, 0.0)
H23: at (1.967, 1.044, -1.871); force (1.5, 0.5, -1.3)
H24: at (1.599, -1.184, -2.861); force (-1.4, 0.4, 1.0)
H25: at (0.058, -2.896, -4.055); force (-132.8, 300.8, 243.5)
H26: at (-3.247, -0.624, -2.096); force (0.7, -0.8, -1.0)
H27: at (-1.646, 0.906, -1.008); force (0.9, -0.9, -0.9)

# C=C/C=C(\CCl)C(=O)SC

C1: at (0.133, 3.558, 0.304); force (-1.5, -2.9, 0.2)
C2: at (-0.576, 2.440, 0.098); force (1.8, 1.1, 1.5)
C3: at (0.049, 1.135, 0.044); force (-1.3, -3.0, -0.6)
C4: at (-0.591, -0.026, -0.197); force (4.0, 3.7, 0.2)
C5: at (-2.050, -0.108, -0.501); force (-1.3, -4.5, -0.8)
Cl6: at (-3.019, -0.143, 1.012); force (-0.2, -0.3, 0.2)
C7: at (0.127, -1.329, -0.190); force (-8.4, -2.2, -0.7)
O8: at (-0.377, -2.344, -0.619); force (0.6, 4.1, 2.1)
S9: at (1.761, -1.330, 0.504); force (4.7, -22.9, -13.2)
C10: at (2.155, -3.057, 0.201); force (-14.3, -44.3, -368.5)
H11: at (1.207, 3.522, 0.431); force (0.7, 0.3, -0.3)
H12: at (-0.345, 4.524, 0.356); force (0.0, 1.8, 0.0)
H13: at (-1.651, 2.500, -0.007); force (-1.3, 0.4, -1.0)
H14: at (1.119, 1.114, 0.220); force (1.3, 0.3, -0.3)
H15: at (-2.272, -1.029, -1.029); force (0.3, 2.1, 0.6)
H16: at (-2.398, 0.744, -1.072); force (-0.4, 1.4, -0.4)
H17: at (1.453, -3.694, 0.729); force (-7.2, -7.9, -28.5)
H18: at (3.162, -3.209, 0.579); force (5.1, -4.4, -23.2)
H19: at (2.103, -3.333, -1.180); force (17.5, 76.9, 432.9)

# C=CN[C@H](C=C)[S@](C)=O

C1: at (2.482, 0.319, -1.242); force (3.0, -1.0, 0.2)
C2: at (1.353, 0.959, -1.564); force (-1.5, -0.1, 1.6)
N3: at (0.131, 0.884, -0.899); force (6.2, 0.7, 0.0)
C4: at (0.116, 0.326, 0.423); force (4.4, -1.0, 1.1)
C5: at (0.191, -1.165, 0.466); force (-1.1, -2.6, -1.9)
C6: at (0.665, -1.843, 1.512); force (-1.0, 0.8, -0.6)
S7: at (-1.459, 0.897, 1.201); force (-11.4, 2.6, -38.3)
C8: at (-2.602, -0.104, 0.239); force (83.5, 51.6, -357.7)
O9: at (-1.642, 2.289, 0.712); force (3.2, -2.9, 9.9)
H10: at (2.562, -0.330, -0.383); force (0.2, 0.4, -0.7)
H11: at (3.349, 0.433, -1.873); force (-1.1, -0.3, 0.7)
H12: at (1.316, 1.589, -2.443); force (-0.5, 0.7, -0.5)
H13: at (-0.388, 1.757, -0.918); force (-1.4, 1.5, -0.2)
H14: at (0.887, 0.763, 1.072); force (-0.5, 0.4, -0.3)
H15: at (-0.201, -1.679, -0.403); force (-0.2, 0.7, 0.7)
H16: at (1.069, -1.331, 2.375); force (0.6, 0.3, 0.9)
H17: at (0.668, -2.922, 1.525); force (-0.1, 0.7, -0.1)
H18: at (-3.589, 0.275, 0.487); force (-1.3, 6.4, -24.2)
H19: at (-2.516, -1.148, 0.533); force (6.0, -2.9, -21.4)
H20: at (-2.331, 0.073, -1.136); force (-86.8, -55.7, 430.9)

# C[S@](=O)CCC(=O)O

C1: at (0.324, 0.339, -2.000); force (-1.4, -0.3, -2.2)
S2: at (1.478, -0.168, -0.723); force (0.8, -11.0, 0.4)
O3: at (1.177, -1.603, -0.405); force (5.4, 3.4, -9.7)
C4: at (0.792, 0.812, 0.660); force (9.3, -26.0, 15.8)
C5: at (-0.148, -0.004, 1.543); force (166.8, -285.4, 104.9)
C6: at (-1.466, -0.345, 0.872); force (13.9, -42.2, -2.7)
O7: at (-2.462, 0.309, 1.033); force (5.7, 8.0, 5.5)
O8: at (-1.454, -1.416, 0.070); force (-4.2, 8.4, -1.8)
H9: at (-0.702, 0.157, -1.691); force (0.4, -0.1, 0.1)
H10: at (0.496, 1.393, -2.208); force (0.0, -0.1, 0.6)
H11: at (0.563, -0.255, -2.879); force (0.1, 0.9, 1.0)
H12: at (0.305, 1.694, 0.245); force (-6.2, -1.3, 0.0)
H13: at (1.652, 1.133, 1.244); force (-1.0, 0.9, 0.6)
H14: at (-0.385, 0.594, 2.420); force (11.7, -19.4, 11.1)
H15: at (0.511, -1.187, 1.955); force (-202.7, 364.1, -126.9)
H16: at (-0.528, -1.726, -0.044); force (1.3, 0.0, 3.2)

# CC#CCO/C=C\OC(C)=O

C1: at (1.962, 0.205, -2.037); force (1.2, 1.5, -0.4)
C2: at (1.214, 0.905, -0.999); force (-1.9, 1.4, 2.9)
C3: at (0.589, 1.449, -0.122); force (1.3, -1.8, -1.8)
C4: at (-0.176, 2.018, 0.985); force (-0.3, 2.8, 3.2)
O5: at (0.313, 1.604, 2.263); force (-4.8, 8.4, -11.5)
C6: at (0.359, 0.279, 2.543); force (-358.3, 101.4, -502.6)
C7: at (-0.218, -0.766, 1.953); force (-7.2, 5.0, -9.2)
O8: at (-1.114, -0.653, 0.898); force (1.3, -2.7, 0.6)
C9: at (-0.865, -1.450, -0.173); force (2.9, -4.4, -1.2)
C10: at (-1.874, -1.205, -1.251); force (-0.3, -0.3, 1.9)
O11: at (0.049, -2.228, -0.221); force (-3.4, 3.7, 0.9)
H12: at (1.668, 0.553, -3.025); force (-0.5, -0.2, -0.2)
H13: at (3.030, 0.373, -1.922); force (0.1, 0.0, 0.0)
H14: at (1.770, -0.865, -1.972); force (0.1, -1.3, -0.3)
H15: at (-1.230, 1.759, 0.886); force (0.7, -0.1, -0.8)
H16: at (-0.081, 3.101, 1.001); force (0.1, -0.6, -0.2)
H17: at (0.899, 0.110, 3.306); force (368.8, -113.6, 519.7)
H18: at (-0.017, -1.766, 2.301); force (0.1, -0.4, 0.3)
H19: at (-1.754, -0.186, -1.614); force (-0.2, 0.3, -0.6)
H20: at (-2.880, -1.305, -0.850); force (0.2, 0.8, -0.2)
H21: at (-1.717, -1.909, -2.059); force (0.1, 0.0, -0.6)

# C=C[C@H](S/C=C/COC)c1ccncc1

C1: at (-0.401, 4.160, 0.618); force (4.1, 3.6, 0.7)
C2: at (-1.092, 3.030, 0.487); force (-2.6, -2.2, 0.3)
C3: at (-0.447, 1.695, 0.268); force (2.2, -1.1, -0.9)
S4: at (-0.834, 1.205, -1.456); force (-0.6, 0.7, -0.1)
C5: at (-0.179, -0.420, -1.490); force (1.6, -8.1, 2.4)
C6: at (0.508, -0.893, -2.533); force (-87.7, -211.9, 272.3)
C7: at (0.952, -2.321, -2.629); force (-4.0, -3.0, 8.2)
O8: at (2.353, -2.439, -2.785); force (3.1, 1.9, 2.2)
C9: at (3.052, -2.068, -1.616); force (-2.9, -1.1, -2.6)
C10: at (-0.913, 0.664, 1.263); force (3.2, 0.7, -0.7)
C11: at (-2.247, 0.271, 1.350); force (-1.7, 1.9, -2.0)
C12: at (-2.608, -0.678, 2.295); force (1.5, -2.9, 3.3)
N13: at (-1.747, -1.260, 3.138); force (1.3, 2.0, -2.0)
C14: at (-0.472, -0.881, 3.043); force (-2.0, -2.0, 2.7)
C15: at (-0.011, 0.067, 2.135); force (-0.4, 0.4, -0.3)
H16: at (0.680, 4.164, 0.571); force (-1.8, 0.0, 0.1)
H17: at (-0.898, 5.106, 0.774); force (-0.4, -0.8, -0.2)
H18: at (-2.175, 3.041, 0.530); force (0.2, -0.2, 0.0)
H19: at (0.636, 1.802, 0.345); force (-1.7, 0.0, 0.1)
H20: at (-0.426, -1.062, -0.651); force (-1.7, 0.3, 2.4)
H21: at (0.748, -0.292, -3.292); force (89.7, 222.5, -282.7)
H22: at (0.619, -2.875, -1.743); force (0.3, -0.6, -2.0)
H23: at (0.520, -2.793, -3.511); force (0.1, -0.5, 0.1)
H24: at (4.107, -2.231, -1.811); force (1.2, -0.8, -0.7)
H25: at (2.890, -1.017, -1.365); force (0.2, 0.7, 0.5)
H26: at (2.742, -2.683, -0.765); force (0.2, -0.4, 0.1)
H27: at (-2.990, 0.680, 0.680); force (0.3, 0.1, 0.0)
H28: at (-3.639, -0.995, 2.379); force (-0.9, -0.1, -0.2)
H29: at (0.218, -1.360, 3.727); force (-0.4, 0.8, -0.7)
H30: at (1.038, 0.329, 2.111); force (-0.3, -0.1, -0.4)

# OCC1CC1

O1: at (0.168, 1.769, -1.466); force (-1.9, 0.6, 1.6)
C2: at (0.302, 0.374, -1.237); force (0.8, 0.0, 1.2)
C3: at (0.527, 0.047, 0.207); force (-0.5, 2.6, -3.6)
C4: at (-0.669, -0.045, 1.113); force (-4.5, 1.9, -1.9)
C5: at (0.083, -1.288, 0.725); force (-210.7, 159.1, -260.1)
H6: at (-0.485, 2.098, -0.843); force (1.6, -0.6, -1.6)
H7: at (-0.584, -0.165, -1.594); force (0.5, 0.6, 0.5)
H8: at (1.150, 0.058, -1.843); force (-1.1, 0.1, -0.3)
H9: at (1.428, 0.465, 0.636); force (-0.7, -1.3, 0.0)
H10: at (-1.645, 0.103, 0.671); force (1.8, 0.2, -0.1)
H11: at (-0.572, 0.310, 2.128); force (0.5, -0.4, -0.4)
H12: at (-0.394, -1.960, 0.026); force (-1.4, 5.3, -2.1)
H13: at (0.641, -1.730, 1.416); force (215.6, -168.2, 266.9)

# Sc1cccc2ccccc12

S1: at (-0.755, -2.589, -1.807); force (0.7, -0.1, 1.7)
C2: at (-0.942, -1.261, -0.646); force (-1.3, -0.7, -1.2)
C3: at (-2.176, -1.100, -0.063); force (-0.7, 2.4, 1.4)
C4: at (-2.425, -0.026, 0.819); force (0.8, -7.3, -6.4)
C5: at (-1.426, 0.857, 1.126); force (62.0, -272.9, -230.0)
C6: at (-0.139, 0.716, 0.548); force (-0.6, -4.0, -3.3)
C7: at (0.902, 1.624, 0.862); force (-2.4, -2.6, -0.2)
C8: at (2.140, 1.499, 0.287); force (0.5, -1.7, -2.4)
C9: at (2.385, 0.465, -0.640); force (-1.9, 1.7, 1.9)
C10: at (1.395, -0.431, -0.962); force (2.0, -1.2, -1.5)
C11: at (0.113, -0.340, -0.369); force (-0.6, 0.2, 0.5)
H12: at (0.326, -3.148, -1.249); force (0.1, 0.5, -0.7)
H13: at (-2.958, -1.815, -0.276); force (-0.8, -1.1, -0.4)
H14: at (-3.406, 0.082, 1.260); force (1.4, 0.2, -0.3)
H15: at (-1.587, 1.609, 1.756); force (-61.7, 284.6, 239.6)
H16: at (0.699, 2.420, 1.565); force (0.4, 0.9, 0.5)
H17: at (2.927, 2.196, 0.535); force (0.8, 0.7, 0.2)
H18: at (3.356, 0.382, -1.106); force (0.9, 0.0, -0.4)
H19: at (1.583, -1.206, -1.690); force (0.2, 0.4, 0.8)